Calculated forces (±0.2 kcal/mol/Å), one bond to hydrogen stretched or pressed. Atoms in the order of the SMILES, hydrogens last

molecule	bond	relaxed length (Å)	length (Å)	force on H, away from its neighbour (kcal/mol/Å)	energy above the relaxed shape (kcal/mol)
C=C(C)CSC(=O)Cc1ccc(OC)cc1	C3–H20	1.093	1.421	-101.7	22.7